Computed positions (pm) and forces (nN, ±0.014), distorted molecules. Atoms in the order of the SMILES, hydrogens last

CC(C)C/C(O)=C\C(C)(C)C:

Energy above the relaxed shape: 101 zJ

31
positions, forces
C -12.8 -202.3 166.7 -2.059 0.644 -0.243
C -56.7 -71.1 227.0 1.630 1.395 2.560
C 31.4 -40.7 353.9 -1.798 0.622 -1.131
C -44.5 47.3 130.1 0.159 1.088 2.545
C -133.0 32.7 15.9 -0.062 0.250 -6.670
O -267.0 17.5 50.6 3.545 0.524 3.842
C -96.9 36.8 -119.8 -2.290 -0.865 5.579
C 36.3 52.8 -185.7 0.321 1.004 1.149
C 136.3 -59.8 -148.8 1.828 4.871 2.977
C 91.8 192.0 -150.9 2.969 -1.743 2.888
C 11.1 51.1 -333.8 0.708 -1.755 -1.281
H -72.0 -220.3 78.7 -0.301 -0.427 -0.822
H 88.7 -199.7 137.4 1.922 0.008 -0.358
H -29.9 -284.0 234.0 0.060 -0.627 0.687
H -160.8 -75.0 259.1 -0.002 -0.341 -0.015
H 22.5 -120.9 425.3 -0.011 -0.487 0.485
H 0.5 52.8 402.4 -0.106 -0.356 -0.147
H 135.4 -28.7 328.5 0.698 -0.142 -0.441
H 60.6 59.3 102.1 -0.573 -0.020 -0.308
H -74.4 142.4 184.0 0.506 -1.525 -0.590
H -320.0 8.6 -23.9 -1.839 -0.320 -3.397
H -183.5 25.6 -182.2 -0.352 -0.055 -1.002
H 94.3 -151.2 -170.5 -1.235 -3.498 -0.684
H 230.8 -44.2 -202.2 -0.360 -0.260 -0.126
H 162.9 -53.0 -37.8 -0.723 -0.460 -2.386
H 187.0 207.1 -201.1 0.397 -0.022 -0.297
H 114.7 205.4 -40.4 -0.678 -0.443 -2.006
H 29.4 270.5 -180.0 -1.984 1.681 -0.740
H -30.5 -45.9 -364.9 0.086 0.309 0.127
H 105.1 63.0 -387.4 0.111 0.154 -0.183
H -56.9 127.2 -366.8 -0.561 0.796 -0.012

Bond to hydrogen, length, relaxed length, force on H away from its neighbour:
C1–H12 107.6 109.0 0.910
C1–H13 105.7 109.2 1.945
C1–H14 107.2 109.0 0.899
C2–H15 109.0 109.2 0.010
C3–H16 107.7 109.1 0.685
C3–H17 109.8 109.0 -0.338
C3–H18 107.7 109.2 0.762
C4–H19 109.4 108.7 -0.474
C4–H20 113.3 109.5 -1.694
O6–H21 91.9 96.1 3.847
C7–H22 107.3 108.8 0.872
C9–H23 102.9 109.1 3.755
C9–H24 109.7 109.0 -0.286
C9–H25 114.3 108.8 -2.512
C10–H26 108.7 109.1 0.482
C10–H27 113.6 108.9 -2.139
C10–H28 104.4 109.0 2.656
C11–H29 110.0 109.0 -0.341
C11–H30 108.9 109.1 0.203
C11–H31 107.3 109.0 0.924

C=C[C@@H](O)/C=C/C(=O)C(=O)OC:

Energy above the relaxed shape: 1568 zJ

22
positions, forces
C -67.8 -413.3 -173.6 5.175 -1.319 0.391
C -3.8 -318.1 -92.9 -3.304 -1.754 -2.626
C -93.8 -225.4 -11.9 19.123 2.652 4.639
O -26.3 -233.9 151.2 -2.758 -6.800 -5.236
C -63.1 -87.1 -37.4 -6.501 -3.661 -9.842
C -18.7 15.3 22.6 2.588 1.273 11.693
C -25.5 154.8 -39.7 5.557 -8.373 65.815
O -27.3 158.3 -136.8 -3.232 7.361 -67.310
C 42.4 254.5 65.3 2.237 -0.905 -0.044
O 99.5 206.7 168.7 -3.638 6.133 -6.877
O 55.8 378.5 -17.7 2.502 -2.509 9.580
C 122.7 474.0 80.0 -7.877 -1.838 2.586
H -174.5 -437.9 -163.0 0.947 0.637 -0.280
H -1.0 -490.8 -242.6 -3.056 3.659 2.978
H 104.5 -295.4 -96.5 -1.484 -0.430 -0.006
H -177.6 -262.1 3.9 -12.982 -3.968 1.584
H -34.6 -338.6 141.0 1.032 4.949 2.005
H -105.3 -84.1 -148.8 1.421 1.927 2.727
H 23.1 -4.6 139.7 -2.226 1.205 -5.601
H 215.1 453.9 113.5 5.295 -2.308 0.540
H 63.8 496.7 179.9 0.798 -1.791 -3.291
H 115.5 559.5 30.3 0.385 5.858 -3.423

Bond to hydrogen, length, relaxed length, force on H away from its neighbour:
C1–H13 110.0 108.2 -1.088
C1–H14 123.4 108.0 -5.617
C2–H15 110.7 108.4 -1.540
C3–H16 92.8 109.7 13.556
O4–H17 105.5 95.9 -5.185
C5–H18 119.2 108.4 -3.004
C6–H19 125.9 107.9 -6.138
C12–H20 100.3 108.6 5.520
C12–H21 118.2 108.7 -3.524
C12–H22 99.2 108.2 6.739

C=C(CO/C=C\Br)CC(=O)O:

Energy above the relaxed shape: 161 zJ

20
positions, forces
C -120.6 -191.6 -19.2 -0.923 -8.559 -1.989
C -68.3 -74.4 -31.8 -1.478 4.096 0.899
C -130.7 41.7 42.5 -0.175 -1.030 0.935
O -33.4 115.8 115.7 0.664 -0.335 0.593
C 19.0 47.5 220.1 3.377 1.382 1.014
C 143.3 69.1 272.8 -4.120 2.774 -6.283
Br 260.4 194.7 193.7 -0.155 -0.254 0.153
C 44.7 -44.5 -114.9 7.342 0.117 0.168
C 25.7 52.2 -229.9 8.775 -5.965 4.778
O -76.6 94.9 -253.5 -9.607 5.275 -3.888
O 142.9 76.1 -293.8 -1.990 1.781 -2.413
H -211.0 -216.2 37.6 0.793 0.648 0.053
H -78.6 -286.9 -78.5 -1.336 3.784 2.108
H -207.0 0.5 110.4 0.217 0.435 -0.129
H -175.6 113.9 -22.4 -0.357 0.418 -0.786
H -42.2 -22.7 270.6 -1.160 -1.066 0.361
H 178.4 25.0 355.6 1.641 -2.502 4.334
H 95.9 -136.7 -150.2 -0.882 0.734 -0.168
H 130.3 0.2 -50.5 -2.093 -0.619 -1.318
H 111.6 132.8 -370.2 1.469 -1.115 1.577

Bond to hydrogen, length, relaxed length, force on H away from its neighbour:
C1–H12 109.6 108.2 -0.772
C1–H13 119.8 108.1 -4.520
C3–H14 110.1 109.3 -0.393
C3–H15 107.0 108.7 0.909
C5–H16 105.9 108.5 1.549
C6–H17 100.2 107.6 5.259
C8–H18 111.2 108.9 -0.961
C8–H19 116.1 109.3 -2.513
O11–H20 100.2 96.5 -2.293

O=C(O)CCC(=O)/C=C(\O)CC(=O)O:

Energy above the relaxed shape: 67 zJ

24
positions, forces
O 237.3 -111.3 -33.8 -5.531 -2.032 -3.413
C 131.9 -147.8 -95.6 5.616 4.338 2.813
O 68.3 -69.2 -183.7 0.287 -0.806 0.266
C 57.8 -270.9 -66.4 1.450 -2.724 0.699
C -15.2 -260.7 67.1 -0.394 2.644 0.661
C -101.3 -133.8 59.4 -3.062 -0.473 0.831
O -219.1 -138.9 13.0 3.009 -0.189 0.466
C -46.7 -8.2 107.8 0.768 -1.966 -0.931
C -99.6 107.4 65.9 -2.157 1.709 0.252
O -219.4 114.9 6.0 1.258 -0.485 -0.040
C -35.0 240.8 87.8 -0.115 -0.892 -1.809
C 46.2 281.1 -34.8 -2.219 1.438 1.286
O 80.1 209.2 -123.7 0.963 -0.462 -0.889
O 66.5 414.5 -31.6 1.453 -0.386 -1.694
H 104.5 20.8 -180.6 0.227 0.038 0.224
H 129.6 -354.3 -58.7 -0.376 0.563 -0.222
H -11.0 -292.3 -145.1 -0.859 -0.130 -0.746
H 54.8 -250.4 152.5 -0.438 -0.242 -0.996
H -80.9 -344.3 81.8 -0.314 -0.661 0.022
H 50.2 -9.3 152.3 0.663 0.103 0.336
H -246.7 18.8 -6.5 -0.119 0.534 0.185
H 36.1 235.8 166.5 0.780 -0.110 1.480
H -109.5 316.0 109.7 -0.073 0.315 -0.015
H 120.2 435.2 -111.8 -0.818 -0.131 1.233

Bond to hydrogen, length, relaxed length, force on H away from its neighbour:
O3–H15 97.1 97.2 0.127
C4–H16 110.3 108.7 -0.686
C4–H17 106.7 108.7 1.130
C5–H18 110.9 109.0 -1.066
C5–H19 107.3 108.8 0.710
C8–H20 106.6 107.9 0.742
O10–H21 100.7 99.2 -0.500
C11–H22 106.2 108.9 1.624
C11–H23 108.1 108.9 0.266
O14–H24 98.7 96.6 -1.474